**Geometry (computed, gas phase, Å, at the energy minimum)**

30
C10H18O2
C -0.055 1.147 -0.539
C -1.382 -0.741 2.298
H 1.770 2.634 0.578
H 3.805 1.730 1.694
H -0.502 -0.837 -3.364
C -0.346 0.830 -2.008
O 1.298 0.825 -0.285
H -2.263 -0.509 2.897
H 1.339 1.348 1.715
C -1.163 -1.504 -1.411
C 3.326 1.177 0.886
C -0.841 -1.169 0.032
H 0.359 1.385 -2.626
H -0.217 2.214 -0.348
C -0.253 -0.667 -2.316
H 3.426 0.113 1.089
H -1.024 -2.567 -1.612
H -1.439 -2.756 1.435
H 0.780 -0.990 -2.174
C -1.687 -1.731 1.164
H 3.845 1.401 -0.045
C 1.871 1.562 0.787
H -2.038 0.605 -0.030
H -1.348 1.193 -2.247
C -1.022 0.314 0.281
H 0.212 -1.395 0.225
H -0.599 -1.114 2.959
H -2.213 -1.271 -1.615
O -0.897 0.467 1.685
H -2.743 -1.694 0.892

Structure: CCO[C@H]1CCC[C@@H]2CCO[C@H]21